Reaction enthalpies from bond strengths (computed, gas phase, 298.15 K, bond dissociation enthalpies in kJ/mol, machine-learned potential, ±2 kJ/mol)

O=C(Oc1snnc1Cl)c1ccccc1 + CCl -> COC(=O)c1ccccc1 + Clc1nnsc1Cl: ΔH 10.2 kJ/mol
  broken: O-C in O=C(Oc1snnc1Cl)c1ccccc1 434.3, C-Cl in CCl 349.7
  formed: O-C in COC(=O)c1ccccc1 366.3, C-Cl in Clc1nnsc1Cl 407.5

O=C(S)C1CCCCC1 + Cl -> O=C(S)Cl + C1CCCCC1: ΔH 35.7 kJ/mol
  broken: C-C in O=C(S)C1CCCCC1 339.5, Cl-H in Cl 431.1
  formed: C-Cl in O=C(S)Cl 320.8, C-H in C1CCCCC1 414.1

O=C(S)c1ncno1 + Br -> O=C(S)Br + c1ncon1: ΔH 7.7 kJ/mol
  broken: C-C in O=C(S)c1ncno1 402.5, Br-H in Br 364.7
  formed: C-Br in O=C(S)Br 259.8, C-H in c1ncon1 499.7